Computed geometry (isolated molecules, Å, at the energy minimum):

43
C18H22N2O
H -0.160 0.058 0.654
H -1.690 4.217 -0.007
H 2.526 -0.539 -4.017
C -1.226 -0.202 0.655
C -2.909 2.985 1.335
H -0.687 -2.772 0.851
H -0.012 0.312 -2.543
H -2.291 -1.481 2.060
H -0.561 2.261 -0.607
H 5.670 -0.611 -1.530
H 2.327 0.954 -3.077
H -1.071 2.057 1.906
H -2.293 0.854 3.673
C -2.097 1.746 1.667
C 3.569 -1.244 -0.986
C -1.644 2.119 -0.640
O -1.458 -1.224 -0.299
C -1.685 -0.575 2.098
C -2.502 0.638 2.626
H -3.192 3.685 -0.726
H -3.572 0.446 2.533
N 5.433 -1.722 0.207
H 0.181 -1.171 -3.497
C 0.652 -0.524 -2.758
C 1.223 -1.224 -1.539
H -1.919 1.909 -1.672
H -3.064 0.684 0.102
C 2.135 -0.118 -3.091
H -3.968 2.723 1.283
C -0.590 -2.331 -0.148
C 3.191 -2.000 0.145
C 1.864 -2.361 0.451
C 0.848 -1.975 -0.409
N 4.350 -2.253 0.815
C 4.980 -1.114 -0.874
H -0.828 -0.780 2.739
C -2.046 1.023 0.332
H 4.477 -2.765 1.667
C -2.377 3.375 -0.075
H -2.803 3.795 2.055
H -0.934 -3.066 -0.875
H 1.638 -2.927 1.346
C 2.517 -0.863 -1.829

Structure: c1c(CO[C@@H]2CC[C@@H]3CCC[C@H]32)c2c(c3cn[nH]c13)CC2

43
C18H22N2O
C 3.796 2.409 0.004
H -2.614 0.047 3.269
C 3.067 1.284 -0.710
H 3.749 1.985 2.157
H -5.964 -0.937 1.305
H -0.418 -2.025 2.850
H -0.279 -0.291 2.499
H 2.829 2.149 -2.665
H -0.195 0.553 -1.014
H 3.406 0.325 -0.303
O 1.130 -0.842 -0.276
H 1.876 0.648 1.717
C -3.501 -1.574 -0.793
C 2.903 1.156 -2.216
H 2.920 3.461 1.718
H 0.360 -2.054 -1.780
H 0.939 2.142 1.737
C 1.635 1.482 -0.240
H 0.903 0.885 -3.094
H 3.722 0.633 -2.706
C 0.291 -1.900 -0.697
C -2.402 -0.950 2.885
H -2.761 -1.692 3.598
H 4.873 2.267 0.078
H -1.963 -1.986 -2.269
C -5.281 -1.157 0.504
C -1.146 -1.687 -0.305
C 1.550 0.397 -2.364
H -4.808 -1.785 -2.466
C 1.778 1.634 1.264
H 1.702 -0.627 -2.705
N -4.670 -1.606 -1.490
N -5.748 -1.355 -0.715
C -3.865 -1.278 0.539
C -2.799 -1.192 1.444
C 0.883 0.382 -0.960
H 0.685 -2.790 -0.207
C -0.919 -1.166 2.404
H 3.621 3.349 -0.524
C -1.506 -1.391 1.023
C 3.108 2.436 1.401
H 1.289 2.433 -0.668
C -2.175 -1.773 -1.228

Structure: c1c(CO[C@@H]2CC[C@H]3CCC[C@@H]32)c2c(c3cn[nH]c13)CC2

57
C21H33NO2
C 1.738 3.706 -0.288
C -0.882 1.429 -0.612
H 3.197 -0.743 3.649
C -3.017 -0.263 1.477
H 2.126 -0.275 2.324
C 2.408 -1.201 -0.352
C 1.213 0.566 -1.973
H -2.812 2.433 -2.296
C -0.804 0.902 0.835
C 0.519 1.742 -1.239
H -1.903 1.131 2.652
H 2.426 4.144 0.420
H -1.269 2.175 -3.116
H 1.947 1.766 0.457
H -3.695 1.099 -0.687
H -2.662 1.863 1.262
H 0.094 -1.632 2.787
C -1.050 -0.531 -2.218
H -2.646 -1.040 2.145
C 0.236 -0.134 -2.927
C 1.983 -2.372 2.811
H -4.009 0.013 1.842
C 2.784 -1.066 2.694
H 4.370 -0.536 1.253
O -2.812 0.983 -3.784
C -1.792 0.671 -1.615
N 0.632 -2.290 3.344
H 2.545 -3.051 3.457
H -2.323 -1.543 -0.102
C 3.843 -1.400 1.653
H -0.117 1.585 1.345
C 3.037 -2.150 0.571
H 0.720 -1.014 -3.350
H 0.015 0.538 -3.758
C -3.135 -0.840 0.067
H 0.649 -1.941 4.293
C 1.977 -2.948 1.377
H 3.677 -2.813 -0.010
C 1.459 2.402 -0.274
C -2.126 0.972 1.595
C 1.858 -0.398 -1.073
H -3.713 -0.167 -1.887
H -1.714 -1.036 -2.920
H 1.280 4.369 -1.012
H 0.986 -2.841 0.941
H -1.326 2.424 -0.471
O -0.318 -0.428 0.976
H 0.334 2.478 -2.024
H 0.512 -0.513 0.487
H 2.213 -4.011 1.382
H -4.059 -1.419 0.006
C -2.154 1.670 -2.727
H -0.811 -1.240 -1.425
H 2.017 1.014 -2.564
C -3.149 0.215 -1.036
H -3.080 1.628 -4.439
H 4.581 -2.082 2.081

Structure: C=C[C@@H]1[C@@H]2[C@H](O)CCCC[C@]2(CO)CC[C@@H]1C#C[C@H]1CC[C@@H](N)C1